Computed bonds broken and formed (isolated molecules, 298.15 K, bond dissociation enthalpies in kJ/mol, ±2 kJ/mol):

O=C1CCCC1c1ccc(Cl)cc1 + CCl → C + O=C1CCC(Cl)C1c1ccc(Cl)cc1
Broken: H-C in O=C1CCCC1c1ccc(Cl)cc1 412, C-Cl in CCl 350
Formed: H-C in C 438, C-Cl in O=C1CCC(Cl)C1c1ccc(Cl)cc1 350
ΔH = 762 - 788 = -26 kJ/mol

O=C1CCCC1c1ccccc1 + ClCl → O=C1CCCC1Cl + Clc1ccccc1
Broken: C-C in O=C1CCCC1c1ccccc1 390, Cl-Cl in ClCl 242
Formed: C-Cl in O=C1CCCC1Cl 310, C-Cl in Clc1ccccc1 405
ΔH = 632 - 715 = -83 kJ/mol